Computed reaction enthalpies from bond strengths (gas phase, 298.15 K, bond dissociation enthalpies in kJ/mol, machine-learned potential, ±2 kJ/mol)

O=CC1CCCC(O)C1 + methane, C → CC1CCCC(O)C1 + formaldehyde, C=O
Broken: C-C in O=CC1CCCC(O)C1 346.2, C-H in methane, C 438.0
Formed: C-C in CC1CCCC(O)C1 373.0, C-H in formaldehyde, C=O 368.5
ΔH = 784.2 - 741.5 = 42.7 kJ/mol

O=CC1CCCC(S)C1 + hydrogen peroxide, OO → formic acid, O=CO + OC1CCCC(S)C1
Broken: C-C in O=CC1CCCC(S)C1 344.7, O-O in hydrogen peroxide, OO 209.5
Formed: C-O in formic acid, O=CO 456.8, C-O in OC1CCCC(S)C1 399.7
ΔH = 554.2 - 856.5 = -302.3 kJ/mol